# Bond dissociation enthalpies (computed, gas phase, 298.15 K, some bonds left out, machine-learned potential, ±0.02 eV)

## CC(=O)C=C(C)O

bond: radicals formed, bond dissociation enthalpy (eV)
C-C: [CH3] + CC(O)=C[C]=O, 3.850
C-C: C[C]=O + [CH]=C(C)O, 4.744
C-O: C[C]=CC(C)=O + [OH], 5.193
C-H: [CH2]C(=O)C=C(C)O + [H], 4.164
C-H: CC(=O)[C]=C(C)O + [H], 5.041
C-H: [CH2]C(O)=CC(C)=O + [H], 3.953
O-H: CC(=O)C=C(C)[O] + [H], 4.142

## CB(C)CC1CCC1

C-B: [CH3] + C[B]CC1CCC1, 4.487
C-B: C[B]C + [CH2]C1CCC1, 4.346
C-C: [CH2]B(C)C + [CH]1CCC1, 3.595
C-H: [CH2]B(C)CC1CCC1 + [H], 4.170
C-H: CB(C)[CH]C1CCC1 + [H], 3.932
C-H: CB(C)C[C]1CCC1 + [H], 4.049
C-H: CB(C)CC1[CH]CC1 + [H], 4.352
C-H: CB(C)CC1C[CH]C1 + [H], 4.335

## COC(O)CCO

C-O: [CH3] + [O]C(O)CCO, 3.671
C-O: C[O] + O[CH]CCO, 3.900
C-O: CO[CH]CCO + [OH], 4.340
C-C: CO[CH]O + [CH2]CO, 3.971
C-C: [CH2]C(O)OC + [CH2]O, 3.899
C-O: [CH2]CC(O)OC + [OH], 4.159
C-H: [CH2]OC(O)CCO + [H], 4.200
C-H: CO[C](O)CCO + [H], 4.134
O-H: COC([O])CCO + [H], 4.613
C-H: COC(O)[CH]CO + [H], 4.419
C-H: COC(O)C[CH]O + [H], 4.063
O-H: COC(O)CC[O] + [H], 4.573

## ON=Cc1ncsn1

N-O: [OH] + [N]=Cc1ncsn1, 2.747
C-C: [CH]=NO + [c]1ncsn1, 4.844
O-H: [O]N=Cc1ncsn1 + [H], 3.588
C-H: ON=[C]c1ncsn1 + [H], 4.600
C-H: ON=Cc1n[c]sn1 + [H], 4.879